**Tautomeric equilibria, computed (gas phase, 298.15 K, machine-learned potential, ±2 kJ/mol)**

tautomer A	tautomer B	ΔH (A to B) (kJ/mol)	ΔG (A to B) (kJ/mol)
CC(=O)OC1CC(C)CO1	C=C(O)OC1CC(C)CO1	102.0	106.4
CC(=O)OC1CC(C2CC2)CO1	C=C(O)OC1CC(C2CC2)CO1	101.8	106.5
CC(=O)OC1CC(CN)CO1	C=C(O)OC1CC(CN)CO1	101.1	105.5
CC(=O)OC1CC(CO)CO1	C=C(O)OC1CC(CO)CO1	103.4	106.6
CC(=O)OC1CC(Cc2ccccc2)CO1	C=C(O)OC1CC(Cc2ccccc2)CO1	103.3	108.8
CC(=O)OC1CC(Cl)CO1	C=C(O)OC1CC(Cl)CO1	103.7	106.4
CC(=O)OC1CC(O)CO1	C=C(O)OC1CC(O)CO1	100.4	105.3
CC(=O)OC1CC(c2ccccc2)CO1	C=C(O)OC1CC(c2ccccc2)CO1	102.3	108.9
CC(=O)OC1CCOC1	C=C(O)OC1CCOC1	108.9	111.8
CC(=O)OC1COC(Br)C1	C=C(O)OC1COC(Br)C1	109.5	112.3
CC(=O)OC1COC(C#N)C1	C=C(O)OC1COC(C#N)C1	108.5	111.8
CC(=O)OC1COC(C(=O)O)C1	C=C(O)OC1COC(C(=O)O)C1	113.1	116.1
CC(=O)OC1COC(C(=O)O)C1	C=C(O)OC1COC(=C(O)O)C1	216.4	214.8
CC(=O)OC1COC(C(=O)O)C1	CC(=O)OC1COC(=C(O)O)C1	101.9	99.2